Molecules relaxed and distorted: computed positions (Å); atoms in the order of the SMILES, hydrogens last

**CC#CC(O)(O)Cc1ccc(F)cc1**

0.513 eV higher:
C1: at (-3.196, -3.918, 0.027)
C2: at (-2.381, -2.705, -0.129)
C3: at (-1.803, -1.667, -0.193)
C4: at (-0.996, -0.437, -0.379)
O5: at (-1.708, 0.609, 0.232)
O6: at (-0.751, -0.147, -1.766)
C7: at (0.371, -0.649, 0.226)
C8: at (1.177, 0.683, 0.213)
C9: at (1.873, 1.057, -0.887)
C10: at (2.654, 2.284, -0.892)
C11: at (2.603, 3.041, 0.237)
F12: at (3.310, 4.219, 0.225)
C13: at (1.892, 2.703, 1.401)
C14: at (1.215, 1.443, 1.353)
H15: at (-4.099, -3.769, 0.622)
H16: at (-2.616, -4.702, 0.562)
H17: at (-3.486, -4.319, -0.928)
H18: at (-1.135, 1.382, 0.152)
H19: at (-1.668, -0.099, -2.132)
H20: at (0.925, -1.427, -0.336)
H21: at (0.290, -1.036, 1.282)
H22: at (1.863, 0.416, -1.758)
H23: at (3.108, 2.596, -1.755)
H24: at (1.910, 3.303, 2.267)
H25: at (0.681, 1.168, 2.227)

Relaxed:
C1: at (-3.190, -3.930, 0.044)
C2: at (-2.419, -2.699, -0.102)
C3: at (-1.794, -1.675, -0.217)
C4: at (-0.993, -0.452, -0.381)
O5: at (-1.713, 0.586, 0.231)
O6: at (-0.777, -0.168, -1.745)
C7: at (0.399, -0.629, 0.243)
C8: at (1.190, 0.649, 0.245)
C9: at (1.896, 1.060, -0.888)
C10: at (2.602, 2.255, -0.896)
C11: at (2.591, 3.040, 0.245)
F12: at (3.272, 4.198, 0.241)
C13: at (1.904, 2.671, 1.385)
C14: at (1.204, 1.468, 1.375)
H15: at (-4.100, -3.744, 0.608)
H16: at (-2.610, -4.685, 0.569)
H17: at (-3.466, -4.328, -0.931)
H18: at (-1.147, 1.366, 0.201)
H19: at (-1.643, -0.087, -2.154)
H20: at (0.913, -1.407, -0.319)
H21: at (0.254, -0.984, 1.262)
H22: at (1.882, 0.441, -1.773)
H23: at (3.152, 2.583, -1.764)
H24: at (1.926, 3.309, 2.256)
H25: at (0.667, 1.159, 2.261)

**NC(=O)C[C@H](O)[C@@H](O)c1ccc(C(F)(F)F)cc1**

Relaxed:
N1: at (-1.692, 2.656, -1.422)
C2: at (-2.049, 2.244, -0.185)
O3: at (-2.242, 3.037, 0.727)
C4: at (-2.207, 0.752, 0.000)
C5: at (-1.763, 0.287, 1.383)
O6: at (-2.530, 0.891, 2.409)
C7: at (-0.272, 0.525, 1.673)
O8: at (-0.004, 0.084, 2.987)
C9: at (0.605, -0.226, 0.712)
C10: at (0.823, -1.594, 0.879)
C11: at (1.572, -2.303, -0.048)
C12: at (2.111, -1.645, -1.151)
C13: at (2.935, -2.427, -2.130)
F14: at (2.338, -3.577, -2.469)
F15: at (4.132, -2.752, -1.625)
F16: at (3.159, -1.748, -3.260)
C17: at (1.915, -0.282, -1.321)
C18: at (1.164, 0.422, -0.385)
H19: at (-1.570, 2.007, -2.174)
H20: at (-1.665, 3.643, -1.608)
H21: at (-3.270, 0.526, -0.106)
H22: at (-1.669, 0.203, -0.773)
H23: at (-1.937, -0.788, 1.463)
H24: at (-2.578, 1.832, 2.178)
H25: at (-0.069, 1.598, 1.581)
H26: at (-0.757, 0.377, 3.514)
H27: at (0.416, -2.091, 1.748)
H28: at (1.739, -3.363, 0.081)
H29: at (2.349, 0.227, -2.169)
H30: at (1.017, 1.488, -0.509)

0.387 eV higher:
N1: at (-1.692, 2.656, -1.422)
C2: at (-2.049, 2.244, -0.185)
O3: at (-2.242, 3.037, 0.727)
C4: at (-2.207, 0.752, 0.000)
C5: at (-1.763, 0.287, 1.383)
O6: at (-2.530, 0.891, 2.409)
C7: at (-0.272, 0.525, 1.673)
O8: at (-0.004, 0.084, 2.987)
C9: at (0.605, -0.226, 0.712)
C10: at (0.823, -1.594, 0.879)
C11: at (1.572, -2.303, -0.048)
C12: at (2.111, -1.645, -1.151)
C13: at (2.935, -2.427, -2.130)
F14: at (2.338, -3.577, -2.469)
F15: at (4.132, -2.752, -1.625)
F16: at (3.159, -1.748, -3.260)
C17: at (1.871, -0.332, -1.236)
C18: at (1.164, 0.422, -0.385)
H19: at (-1.570, 2.007, -2.174)
H20: at (-1.665, 3.643, -1.608)
H21: at (-3.270, 0.526, -0.106)
H22: at (-1.669, 0.203, -0.773)
H23: at (-1.937, -0.788, 1.463)
H24: at (-2.578, 1.832, 2.178)
H25: at (-0.069, 1.598, 1.581)
H26: at (-0.757, 0.377, 3.514)
H27: at (0.416, -2.091, 1.748)
H28: at (1.739, -3.363, 0.081)
H29: at (2.349, 0.227, -2.169)
H30: at (1.017, 1.488, -0.509)

**C=C(/C=C/[SiH3])NC(C)=O**

Relaxed:
C1: at (2.397, 0.166, 0.193)
C2: at (1.069, 0.033, 0.034)
C3: at (0.553, -0.944, -0.928)
C4: at (-0.729, -1.224, -1.220)
Si5: at (-1.196, -2.508, -2.473)
N6: at (0.103, 0.773, 0.727)
C7: at (0.307, 1.744, 1.673)
C8: at (-0.965, 2.304, 2.266)
O9: at (1.406, 2.114, 2.033)
H10: at (3.041, -0.464, -0.402)
H11: at (2.826, 0.869, 0.884)
H12: at (1.338, -1.487, -1.444)
H13: at (-1.531, -0.692, -0.714)
H14: at (-1.968, -1.906, -3.577)
H15: at (-2.032, -3.555, -1.854)
H16: at (0.042, -3.110, -3.004)
H17: at (-0.853, 0.561, 0.510)
H18: at (-0.786, 3.335, 2.552)
H19: at (-1.212, 1.738, 3.163)
H20: at (-1.809, 2.253, 1.581)

1.381 eV higher:
C1: at (2.394, 0.189, 0.218)
C2: at (1.020, 0.021, 0.027)
C3: at (0.559, -0.902, -0.978)
C4: at (-0.689, -1.233, -1.239)
Si5: at (-1.179, -2.514, -2.461)
N6: at (0.154, 0.729, 0.681)
C7: at (0.310, 1.827, 1.700)
C8: at (-0.931, 2.352, 2.279)
O9: at (1.379, 2.136, 1.936)
H10: at (2.990, -0.477, -0.341)
H11: at (2.865, 0.964, 0.874)
H12: at (1.347, -1.539, -1.441)
H13: at (-1.530, -0.687, -0.669)
H14: at (-1.938, -1.890, -3.610)
H15: at (-1.999, -3.592, -1.862)
H16: at (0.086, -3.116, -3.029)
H17: at (-0.835, 0.569, 0.464)
H18: at (-0.741, 3.261, 2.582)
H19: at (-1.228, 1.769, 3.165)
H20: at (-1.722, 2.292, 1.555)

**CSC(=O)CC(=O)F**

Relaxed:
C1: at (0.645, -1.470, 2.031)
S2: at (-0.702, -0.688, 1.136)
C3: at (0.244, 0.401, 0.133)
O4: at (1.443, 0.512, 0.199)
C5: at (-0.590, 1.202, -0.847)
C6: at (-0.585, 0.558, -2.203)
O7: at (-0.108, -0.467, -2.538)
F8: at (-1.251, 1.336, -3.080)
H9: at (1.311, -1.963, 1.331)
H10: at (1.194, -0.724, 2.598)
H11: at (0.194, -2.197, 2.701)
H12: at (-0.167, 2.202, -0.939)
H13: at (-1.627, 1.298, -0.522)

3.989 eV higher:
C1: at (0.732, -1.539, 1.859)
S2: at (-0.729, -0.547, 1.134)
C3: at (0.361, 0.375, -0.124)
O4: at (1.476, 0.531, 0.229)
C5: at (-0.648, 1.146, -0.884)
C6: at (-0.442, 0.525, -2.281)
O7: at (-0.048, -0.449, -2.526)
F8: at (-1.220, 1.390, -3.042)
H9: at (1.211, -1.995, 1.225)
H10: at (1.180, -0.665, 2.586)
H11: at (0.082, -2.247, 2.563)
H12: at (-0.275, 2.176, -1.026)
H13: at (-1.493, 1.558, -0.444)